# Computed conformers (isolated molecules, atoms numbered as in the SMILES, hydrogens last, machine-learned potential, ±0.4 kJ/mol)

## O=C(Nc1ccc2nnccc2c1)[C@H]1CCCC[C@H]1C[C@H](O)F

conformer: shape, ΔE (kJ/mol)
- 1: O1-C2-N3-C4 -1°; C2-N3-C4-C5 -174°; O1-C2-C14-C15 35°; C18-C19-C20-C21 -88°; C19-C20-C21-O22 -66°; C2 on C14 equatorial; C20 on C19 axial; hydrogen bond N3-H···O22 2.26 Å, 0.00
- 2: O1-C2-N3-C4 -11°; C2-N3-C4-C5 37°; O1-C2-C14-C15 -12°; C18-C19-C20-C21 -156°; C19-C20-C21-O22 167°; C2 on C14 equatorial; C20 on C19 axial, 5.40
- 3: O1-C2-N3-C4 4°; C2-N3-C4-C5 179°; O1-C2-C14-C15 -100°; C18-C19-C20-C21 -93°; C19-C20-C21-O22 55°; C2 on C14 axial; C20 on C19 equatorial, 6.85
- 4: O1-C2-N3-C4 13°; C2-N3-C4-C5 -39°; O1-C2-C14-C15 -172°; C18-C19-C20-C21 -172°; C19-C20-C21-O22 -84°; C2 on C14 equatorial; C20 on C19 axial, 8.18
- 5: O1-C2-N3-C4 1°; C2-N3-C4-C5 177°; O1-C2-C14-C15 139°; C18-C19-C20-C21 -174°; C19-C20-C21-O22 170°; C2 on C14 axial; C20 on C19 equatorial, 8.25

## O=C(Nc1ccc2nnccc2c1)[C@H]1CCCC[C@@H]1C[C@H](O)F

- 1: O1-C2-N3-C4 5°; C2-N3-C4-C5 175°; O1-C2-C14-C15 -90°; C18-C19-C20-C21 -84°; C19-C20-C21-O22 175°; C2 on C14 equatorial; C20 on C19 equatorial, 0.00
- 2: O1-C2-N3-C4 -8°; C2-N3-C4-C5 18°; O1-C2-C14-C15 -86°; C18-C19-C20-C21 178°; C19-C20-C21-O22 -166°; C2 on C14 equatorial; C20 on C19 equatorial, 0.90
- 3: O1-C2-N3-C4 -1°; C2-N3-C4-C5 -179°; O1-C2-C14-C15 111°; C18-C19-C20-C21 67°; C19-C20-C21-O22 -81°; C2 on C14 equatorial; C20 on C19 equatorial, 4.93
- 4: O1-C2-N3-C4 1°; C2-N3-C4-C5 -5°; O1-C2-C14-C15 123°; C18-C19-C20-C21 -76°; C19-C20-C21-O22 177°; C2 on C14 equatorial; C20 on C19 equatorial, 5.45

## O=C(Nc1ccc2nnccc2c1)C1CCCCCC1

- 1: O1-C2-N3-C4 4°; C2-N3-C4-C5 178°; O1-C2-C14-C15 -82°, 0.00
- 2: O1-C2-N3-C4 0°; C2-N3-C4-C5 0°; O1-C2-C14-C15 -62°, 5.33
- 3: O1-C2-N3-C4 -1°; C2-N3-C4-C5 4°; O1-C2-C14-C15 -55°, 5.51
- 4: O1-C2-N3-C4 -1°; C2-N3-C4-C5 1°; O1-C2-C14-C15 -73°, 5.56
- 5: O1-C2-N3-C4 -2°; C2-N3-C4-C5 -180°; O1-C2-C14-C15 -19°, 14.07

## O=C(Nc1ccc2nncnc2c1)[C@]12CNCN[C@H]1N[C@@H]1CC[C@H]12

- 1: O1-C2-N3-C4 1°; C2-N3-C4-C5 -178°; O1-C2-C14-C15 -141°; hydrogen bond N3-H···N16 1.99 Å, 0.00
- 2: O1-C2-N3-C4 -1°; C2-N3-C4-C5 -178°; O1-C2-C14-C15 -95°; C2 on C14 axial; C24 on C14 equatorial; N20 on C19 axial; hydrogen bond N3-H···N18 2.10 Å, 7.45
- 3: O1-C2-N3-C4 0°; C2-N3-C4-C5 -1°; O1-C2-C14-C15 -96°; C2 on C14 axial; C24 on C14 equatorial; N20 on C19 axial; hydrogen bond N3-H···N18 2.09 Å, 8.01
- 4: O1-C2-N3-C4 -1°; C2-N3-C4-C5 6°; O1-C2-C14-C15 -134°; C2 on C14 axial; C24 on C14 equatorial; N20 on C19 axial; hydrogen bond N3-H···N16 2.03 Å, 10.71
- 5: O1-C2-N3-C4 0°; C2-N3-C4-C5 -2°; O1-C2-C14-C15 -108°, 27.31